## Bond dissociation enthalpies of CC(=O)OCC(=O)Nc1cccc(C(C)(C)C)c1, computed (isolated molecules, 298.15 K, ±3 kJ/mol)

| bond | radicals formed | bond dissociation enthalpy (kJ/mol) |
| --- | --- | --- |
| C-H | CC(=O)OCC(=O)Nc1[c]ccc(C(C)(C)C)c1 + hydrogen atom, [H] | 476 |
| C-H | CC(=O)OCC(=O)Nc1c[c]cc(C(C)(C)C)c1 + hydrogen atom, [H] | 471 |
| C-H | CC(=O)OCC(=O)Nc1cc[c]c(C(C)(C)C)c1 + hydrogen atom, [H] | 469 |
| C-H | CC(=O)OCC(=O)Nc1[c]c(C(C)(C)C)ccc1 + hydrogen atom, [H] | 467 |
| C-N | CC(=O)OCC([NH])=O + CC(C)(C)c1c[c]ccc1 | 467 |
| C-H | [CH2]C(C)(C)c1cccc(NC(=O)COC(C)=O)c1 + hydrogen atom, [H] | 428 |
| C-H | [CH2]C(=O)OCC(=O)Nc1cccc(C(C)(C)C)c1 + hydrogen atom, [H] | 414 |
| C-C | CC(=O)OCC(=O)Nc1c[c]ccc1 + tert-butyl radical, C[C](C)C | 413 |
| C-O | acetyl radical, C[C]=O + CC(C)(C)c1cccc(NC(=O)C[O])c1 | 408 |
| C-C | methyl radical, [CH3] + CC(C)(C)c1cccc(NC(=O)CO[C]=O)c1 | 397 |
| N-H | CC(=O)OCC(=O)[N]c1cccc(C(C)(C)C)c1 + hydrogen atom, [H] | 396 |
| C-H | CC(=O)O[CH]C(=O)Nc1cccc(C(C)(C)C)c1 + hydrogen atom, [H] | 394 |
| C-C | [CH2]OC(C)=O + CC(C)(C)c1cccc(N[C]=O)c1 | 359 |
| C-N | CC(=O)OC[C]=O + CC(C)(C)c1cccc([NH])c1 | 356 |
| C-O | CC([O])=O + [CH2]C(=O)Nc1cccc(C(C)(C)C)c1 | 351 |
| C-C | C[C](C)c1cccc(NC(=O)COC(C)=O)c1 + methyl radical, [CH3] | 318 |